## Calculated tautomers (gas phase, 298.15 K, machine-learned potential, ±1.7 kJ/mol)

tautomer A      tautomer B      ΔH (A to B) (kJ/mol)  ΔG (A to B) (kJ/mol)  B at equilibrium (%)
COC1CCC(C=O)C1  COC1CCC(=CO)C1  35.2                  34.3                  <1